Tautomers (computed, isolated molecules, 298.15 K, ±0.7 kcal/mol)

tautomer A: tautomer B; ΔH (A to B) (kcal/mol); ΔG (A to B) (kcal/mol)
C=CC1=CC(SC)=CC(=O)C1: C=Cc1cc(O)cc(SC)c1; -14.4; -13.9
C=C(O)Nc1cc(Br)cc(C(C)(C)C)c1: CC(=O)Nc1cc(Br)cc(C(C)(C)C)c1; -24.2; -24.8
CC(O)=Nc1cc(Br)cc(C(C)(C)C)c1: CC(=O)Nc1cc(Br)cc(C(C)(C)C)c1; -10.7; -11.2
CC(O)=Nc1cc(C#N)cc(C(=N)O)c1: CC(=O)Nc1cc(C#N)cc(C(N)=O)c1; -21.7; -22.6
C=C(O)Nc1cc(C#N)cc(C(N)=O)c1: CC(=O)Nc1cc(C#N)cc(C(N)=O)c1; -24.1; -24.7
C=C(O)Nc1cc(C#N)cc(C(=N)O)c1: CC(=O)Nc1cc(C#N)cc(C(N)=O)c1; -36.0; -37.0
CC(O)=Nc1cc(C#N)cc(C(N)=O)c1: CC(=O)Nc1cc(C#N)cc(C(N)=O)c1; -10.0; -10.5
C=C(O)Nc1cc(C(=O)O)cc(S(C)(=O)=O)c1: CC(=O)Nc1cc(C(=O)O)cc(S(C)(=O)=O)c1; -23.7; -24.3
CC(O)=Nc1cc(C(C)(C)C)cc(C(C)(C)C)c1: CC(=O)Nc1cc(C(C)(C)C)cc(C(C)(C)C)c1; -10.3; -10.8
C=C(O)Nc1cc(C(C)(C)C)cc(C(C)(C)C)c1: CC(=O)Nc1cc(C(C)(C)C)cc(C(C)(C)C)c1; -24.4; -25.0
C=C(O)c1cc(NC(C)=O)cc(N(C)C)c1: CC(=O)Nc1cc(C(C)=O)cc(N(C)C)c1; -12.8; -13.2
C=C(O)c1cc(N=C(C)O)cc(N(C)C)c1: CC(=O)Nc1cc(C(C)=O)cc(N(C)C)c1; -23.8; -24.7
C=C(O)Nc1cc(C(=C)O)cc(N(C)C)c1: CC(=O)Nc1cc(C(C)=O)cc(N(C)C)c1; -38.0; -39.0
CC(=O)c1cc(N=C(C)O)cc(N(C)C)c1: CC(=O)Nc1cc(C(C)=O)cc(N(C)C)c1; -10.6; -11.0
CC(O)=Nc1cc(C(C)C)cc([N+](=O)[O-])c1: CC(=O)Nc1cc(C(C)C)cc([N+](=O)[O-])c1; -9.9; -10.5
C=C(O)Nc1cc(C(C)C)cc([N+](=O)[O-])c1: CC(=O)Nc1cc(C(C)C)cc([N+](=O)[O-])c1; -24.3; -24.9
C=C(O)Nc1cc(C)cc(C=O)c1: CC(=O)Nc1cc(C)cc(C=O)c1; -24.4; -25.0
CC(O)=Nc1cc(C)cc(C=O)c1: CC(=O)Nc1cc(C)cc(C=O)c1; -10.3; -10.7